**Isomers, calculated (isolated molecules, 298.15 K)**

**C11H21PS3 (±1 kJ/mol)**

{"isomer": "CS[C@]1(CCP(C)C)C[C@H]2CCS[C@@H]2S1", "relative_enthalpy_kj_per_mol": 31.0}
{"isomer": "CS[C@]1(CCP(C)C)C[C@@H]2CCS[C@H]2S1", "relative_enthalpy_kj_per_mol": 30.5}
{"isomer": "CS[C@]1(CCP(C)C)C[C@@H]2CCS[C@@H]2S1", "relative_enthalpy_kj_per_mol": 1.2}
{"isomer": "CS[C@]1(CCP(C)C)C[C@H]2CCS[C@H]2S1", "relative_enthalpy_kj_per_mol": 0.0}

**C12H19N5O5S2 (±1.4 kJ/mol)**

{"isomer": "CS(=O)(=O)[C@H]1C[C@H](S(N)(=O)=O)CC[C@@]1(N)C(=O)Cc1cnncn1", "relative_enthalpy_kj_per_mol": 12.3}
{"isomer": "CS(=O)(=O)[C@H]1C[C@@H](S(N)(=O)=O)CC[C@@]1(N)C(=O)Cc1cnncn1", "relative_enthalpy_kj_per_mol": 10.7}
{"isomer": "CS(=O)(=O)[C@H]1C[C@H](S(N)(=O)=O)CC[C@]1(N)C(=O)Cc1cnncn1", "relative_enthalpy_kj_per_mol": 3.4}
{"isomer": "CS(=O)(=O)[C@H]1C[C@@H](S(N)(=O)=O)CC[C@]1(N)C(=O)Cc1cnncn1", "relative_enthalpy_kj_per_mol": 0.0}

**C8H8N2O2 (±2 kJ/mol)**

{"isomer": "C=NCc1ccc([N+](=O)[O-])cc1", "relative_enthalpy_kj_per_mol": 275.3}
{"isomer": "C/N=C/c1ccc([N+](=O)[O-])cc1", "relative_enthalpy_kj_per_mol": 247.0}
{"isomer": "N#CCCC(=O)/C=C(\\O)CC#N", "relative_enthalpy_kj_per_mol": 0.0}

**C6H11NO3 (±1.9 kJ/mol)**

{"isomer": "O=[N+]([O-])OCCC1CCC1", "relative_enthalpy_kj_per_mol": 514.1}
{"isomer": "CCC[C@H](N=O)C(=O)OC", "relative_enthalpy_kj_per_mol": 278.8}
{"isomer": "COCN(C=O)C[C@H]1CO1", "relative_enthalpy_kj_per_mol": 234.4}
{"isomer": "COCCN(C=O)CC=O", "relative_enthalpy_kj_per_mol": 152.8}
{"isomer": "O=CCN(C=O)CCCO", "relative_enthalpy_kj_per_mol": 108.9}
{"isomer": "CC(=O)CN(C=O)CCO", "relative_enthalpy_kj_per_mol": 72.6}
{"isomer": "CCN(C=O)CC(=O)OC", "relative_enthalpy_kj_per_mol": 47.7}
{"isomer": "CCN(C=O)CCC(=O)O", "relative_enthalpy_kj_per_mol": 0.0}

**C8H18NO2P (±2 kJ/mol)**

{"isomer": "CNC[P@](C)[C@@]1(OC)CCOC1", "relative_enthalpy_kj_per_mol": 216.9}
{"isomer": "CCC[P@](CCO)[C@@]1(N)C[C@@H]1O", "relative_enthalpy_kj_per_mol": 187.5}
{"isomer": "CO[C@]1(C)C[C@@H](P(C)C)OCN1", "relative_enthalpy_kj_per_mol": 124.2}
{"isomer": "CO/C(CP(C)C)=N/CCCO", "relative_enthalpy_kj_per_mol": 121.7}
{"isomer": "CP(C)[C@H](NC(C)(C)C)C(=O)O", "relative_enthalpy_kj_per_mol": 0.0}

**C11H12N6 (±1.1 kJ/mol)**

{"isomer": "CN(C)c1cc(/N=C\\c2cnncn2)ccn1", "relative_enthalpy_kj_per_mol": 18.1}
{"isomer": "CN(C)c1cc(/N=C/c2cnncn2)ccn1", "relative_enthalpy_kj_per_mol": 0.0}